Computed electron affinities of radicals (gas phase, 298.15 K, machine-learned potential, ±2 kJ/mol)

{"radical": "[NH]C1CCOC1", "anion": "[NH-]C1CCOC1", "electron_affinity_kj_per_mol": 100}
{"radical": "[NH]C1COC(C(F)(F)F)C1", "anion": "[NH-]C1COC(C(F)(F)F)C1", "electron_affinity_kj_per_mol": 135}
{"radical": "[NH]C1COC(Cc2ccccc2)C1", "anion": "[NH-]C1COC(Cc2ccccc2)C1", "electron_affinity_kj_per_mol": 104}